Enthalpies of isomers, computed (isolated molecules, 298.15 K, machine-learned potential, ±0.011 eV):

C13H20N3O2P:

isomer: ΔH relative to the lowest isomer listed (eV)
- CP(C)C1(OC(=O)N2[C@H]3N[C@H]3CC[C@H]2C#N)CCC1: 0.074
- CP(C)C1(OC(=O)N2[C@H](C#N)CC[C@H]3N[C@H]32)CCC1: 0.000

C10H11NO2:

- Nc1ccc(C/C=C\C(=O)O)cc1: 0.081
- Nc1ccc(C/C=C/C(=O)O)cc1: 0.000